**Computed heats of reaction (isolated molecules, 298.15 K, from a machine-learned potential, ±0.7 kcal/mol)**

| reaction | type | heat of reaction (kcal/mol) | ΔG (kcal/mol) |
| --- | --- | --- | --- |
| NCC1NC(=O)C1OC(F)(F)F + methane, C = CC1NC(=O)C1OC(F)(F)F + methylamine, CN | exchange of groups with methane | 5.2 | 3.0 |
| NCC1NC(=O)C1OC(F)(F)F + chlorine, ClCl = NCC1NC(=O)C1(Cl)OC(F)(F)F + hydrogen chloride, Cl | chlorination of a saturated carbon | -25.8 | -25.0 |
| FC(F)c1nnc[nH]1 + nitric acid, O[N+](=O)[O-] = O=[N+]([O-])c1nnc(C(F)F)[nH]1 + water, O | nitration of the aromatic ring with nitric acid | -20.4 | -19.1 |
| FC(F)c1nnc[nH]1 + chlorine, ClCl = FC(F)c1nnc(Cl)[nH]1 + hydrogen chloride, Cl | chlorination of the aromatic ring | -25.3 | -24.8 |
| FC(F)(F)c1cnoc1 + nitric acid, O[N+](=O)[O-] = O=[N+]([O-])c1nocc1C(F)(F)F + water, O | nitration of the aromatic ring with nitric acid | -17.6 | -15.9 |
| FC(F)(F)c1cnoc1 + chlorine, ClCl = FC(F)(F)c1conc1Cl + hydrogen chloride, Cl | chlorination of the aromatic ring | -25.3 | -24.7 |
| CC(CC(N)=O)C(F)(F)F + water, O = CC(CC(=O)O)C(F)(F)F + ammonia, N | hydrolysis of the C(=O)-N bond | 1.2 | 1.6 |
| CC(CC(N)=O)C(F)(F)F + methane, C = ethane, CC + NC(=O)CCC(F)(F)F | exchange of groups with methane | 4.3 | 2.6 |
| COc1ccc(C2CCC=CC2S(C)(=O)=O)cc1 + hydrogen chloride, Cl = COc1ccc(C2CCC(Cl)CC2S(C)(=O)=O)cc1 | addition of hydrogen chloride to the C=C bond | -17.0 | -5.5 |
| COc1ccc(C2CCC=CC2S(C)(=O)=O)cc1 + bromine, BrBr = COc1ccc(C2CCC(Br)C(Br)C2S(C)(=O)=O)cc1 | addition of bromine to the C=C bond | -28.0 | -15.3 |
| C=CC=C(C(=O)CC)c1ccco1 + hydrogen cyanide, C#N = C=CC=C(c1ccco1)C(O)(C#N)CC | addition of hydrogen cyanide to the carbonyl group | -8.1 | 4.0 |
| C=CC=C(C(=O)CC)c1ccco1 + hydrogen, [H][H] = CCC=C(C(=O)CC)c1ccco1 | hydrogenation of the C=C bond | -26.0 | -17.7 |